Reaction energies (computed, isolated molecules, 298.15 K, machine-learned potential, ±0.9 kcal/mol)

| reaction | reaction enthalpy (kcal/mol) |
| --- | --- |
| N#CCNC(=O)c1ccccc1 + O (water) ⇌ NC(=O)CNC(=O)c1ccccc1 | -23.2 |
| NC(=O)C(Br)NC(=O)c1ccccc1 + O[N+](=O)[O-] (nitric acid) ⇌ NC(=O)C(Br)NC(=O)c1ccc([N+](=O)[O-])cc1 + O (water) | -29.1 |
| NC(=O)C(C=O)NC(=O)c1ccccc1 + C (methane) ⇌ Cc1ccccc1 (toluene) + NC(=O)C(C=O)NC=O | 9.4 |
| NC(=O)C(Cl)NC(=O)c1ccccc1 + ClCl (chlorine) ⇌ NC(=O)C(Cl)NC(=O)c1cccc(Cl)c1 + Cl (hydrogen chloride) | -28.7 |
| NC(=O)C(NC(=O)c1ccccc1)C(=O)O + O (water) ⇌ N (ammonia) + O=C(NC(C(=O)O)C(=O)O)c1ccccc1 | 6.6 |
| NC(=O)C(NC(=O)c1ccccc1)C(N)=O + C (methane) ⇌ CC(NC(=O)c1ccccc1)C(N)=O + NC=O (formamide) | 10.5 |